Electron affinities of radicals (computed, gas phase, 298.15 K, ±2 kJ/mol):

| radical | anion | electron affinity (kJ/mol) |
| --- | --- | --- |
| CCC1CC(Cc2ccccc2)CCC1[NH] | CCC1CC(Cc2ccccc2)CCC1[NH-] | 107 |
| CCC1C[C](C(N)=O)CCC1OC | CCC1C[C-](C(N)=O)CCC1OC | 137 |
| CCC1CC(C([NH])=O)CCC1OC | CCC1CC(C([NH-])=O)CCC1OC | 286 |